Geometry, calculated (gas phase, Å, at the energy minimum):

CS[C@H](N)C(=O)NCOC(C)=O, C6H12N2O3S:

24
CS[C@H](N)C(=O)NCOC(C)=O C6H12N2O3S
C -1.956 0.317 1.421
S -1.685 -1.309 0.692
C -0.071 -1.759 1.459
N -0.057 -1.951 2.877
C 0.909 -0.656 1.100
O 1.162 0.242 1.879
N 1.432 -0.728 -0.159
C 2.021 0.426 -0.750
O 1.028 1.322 -1.288
C 0.384 0.840 -2.370
C -0.639 1.810 -2.873
O 0.624 -0.240 -2.850
H -1.241 1.046 1.048
H -2.964 0.610 1.138
H -1.894 0.266 2.506
H 0.189 -2.682 0.939
H -0.906 -2.395 3.197
H 0.062 -1.058 3.339
H 1.023 -1.388 -0.801
H 2.691 0.127 -1.548
H 2.528 0.999 0.015
H -1.213 1.348 -3.668
H -0.136 2.701 -3.246
H -1.291 2.114 -2.058

Rotational constants (GHz): 1.252, 0.543, 0.463

CC(C)(C)[C@H]1C[C@@H]1/C=C/C1CC1, C12H20:

32
CC(C)(C)[C@H]1C[C@@H]1/C=C/C1CC1 C12H20
C -2.324 -0.157 -3.033
C -1.439 -0.736 -1.929
C -2.189 -1.874 -1.241
C -0.150 -1.285 -2.539
C -1.069 0.392 -0.979
C -1.940 0.845 0.151
C -0.619 0.162 0.441
C 0.502 0.948 0.980
C 1.404 0.486 1.850
C 2.528 1.272 2.384
C 3.831 0.578 2.694
C 2.960 1.061 3.814
H -2.581 -0.924 -3.765
H -3.249 0.242 -2.616
H -1.811 0.652 -3.556
H -1.586 -2.348 -0.467
H -3.122 -1.532 -0.793
H -2.440 -2.639 -1.977
H 0.504 -1.684 -1.763
H 0.393 -0.500 -3.067
H -0.368 -2.084 -3.250
H -0.532 1.191 -1.481
H -2.839 0.288 0.368
H -2.003 1.905 0.352
H -0.689 -0.851 0.813
H 0.585 1.974 0.630
H 1.322 -0.539 2.205
H 2.604 2.283 2.006
H 4.746 1.113 2.493
H 3.874 -0.486 2.513
H 3.282 1.925 4.374
H 2.417 0.323 4.385

Rotational constants (GHz): 2.254, 0.336, 0.321

CC(C)(C)[C@H]1C[C@@H]1/C=C\C1CC1, C12H20:

32
CC(C)(C)[C@H]1C[C@@H]1/C=C\C1CC1 C12H20
C -2.710 -0.363 0.287
C -1.895 -0.932 -0.871
C -2.833 -1.214 -2.044
C -1.229 -2.233 -0.423
C -0.806 0.014 -1.351
C -0.920 1.506 -1.318
C 0.067 0.803 -0.408
C 1.508 0.907 -0.694
C 2.503 0.911 0.201
C 2.370 0.821 1.665
C 3.363 1.561 2.528
C 3.423 0.067 2.441
H -3.454 -1.096 0.601
H -3.242 0.543 -0.001
H -2.087 -0.139 1.152
H -2.286 -1.655 -2.879
H -3.620 -1.910 -1.751
H -3.301 -0.294 -2.395
H -0.567 -2.055 0.425
H -0.633 -2.660 -1.230
H -1.978 -2.970 -0.127
H -0.271 -0.376 -2.211
H -0.515 2.066 -2.149
H -1.786 1.949 -0.850
H -0.214 0.772 0.634
H 1.770 0.979 -1.745
H 3.521 0.986 -0.169
H 1.365 0.758 2.057
H 3.001 2.005 3.442
H 4.128 2.127 2.017
H 3.102 -0.508 3.296
H 4.228 -0.372 1.871

Rotational constants (GHz): 1.841, 0.404, 0.377